**Bond strengths, computed (isolated molecules, 298.15 K, from a machine-learned potential, ±2 kJ/mol)**

**O=C(O)Cc1ccc([N+](=O)[O-])[nH]1**

bond,radicals formed,bond dissociation enthalpy (kJ/mol)
C-O,O=[C]Cc1ccc([N+](=O)[O-])[nH]1 + [OH],463
C-C,O=[C]O + [CH2]c1ccc([N+](=O)[O-])[nH]1,325
C-C,[CH2]C(=O)O + O=[N+]([O-])c1cc[c][nH]1,452
O-H,[O]C(=O)Cc1ccc([N+](=O)[O-])[nH]1 + [H],468
C-H,O=C(O)[CH]c1ccc([N+](=O)[O-])[nH]1 + [H],327
C-H,O=C(O)Cc1[c]cc([N+](=O)[O-])[nH]1 + [H],502
C-H,O=C(O)Cc1c[c]c([N+](=O)[O-])[nH]1 + [H],509
N-H,O=C(O)CC1=CC=C([N+](=O)[O-])[N]1 + [H],412
C-N,O=C(O)Cc1cc[c][nH]1 + O=[N+][O-],340

**O=C(O)c1ccc(Br)[nH]1**

bond,radicals formed,bond dissociation enthalpy (kJ/mol)
C-O,O=[C]c1ccc(Br)[nH]1 + [OH],459
C-C,O=[C]O + Brc1cc[c][nH]1,491
C-Br,O=C(O)c1cc[c][nH]1 + [Br],362
O-H,[O]C(=O)c1ccc(Br)[nH]1 + [H],467
C-H,O=C(O)c1[c]cc(Br)[nH]1 + [H],503
C-H,O=C(O)c1c[c]c(Br)[nH]1 + [H],506
N-H,O=C(O)C1=CC=C(Br)[N]1 + [H],402

**O=C(O)c1ccc(C(F)(F)F)[nH]1**

bond,radicals formed,bond dissociation enthalpy (kJ/mol)
C-O,O=[C]c1ccc(C(F)(F)F)[nH]1 + [OH],462
C-C,O=[C]O + FC(F)(F)c1cc[c][nH]1,486
C-C,O=C(O)c1cc[c][nH]1 + F[C](F)F,483
C-F,O=C(O)c1ccc([C](F)F)[nH]1 + [F],494
O-H,[O]C(=O)c1ccc(C(F)(F)F)[nH]1 + [H],468
C-H,O=C(O)c1[c]cc(C(F)(F)F)[nH]1 + [H],506
C-H,O=C(O)c1c[c]c(C(F)(F)F)[nH]1 + [H],505
N-H,O=C(O)C1=CC=C(C(F)(F)F)[N]1 + [H],428

**O=C(O)c1ccc(C2CC2)[nH]1**

bond,radicals formed,bond dissociation enthalpy (kJ/mol)
C-O,O=[C]c1ccc(C2CC2)[nH]1 + [OH],459
C-C,O=[C]O + [c]1ccc(C2CC2)[nH]1,494
C-C,O=C(O)c1cc[c][nH]1 + [CH]1CC1,504
O-H,[O]C(=O)c1ccc(C2CC2)[nH]1 + [H],464
C-H,O=C(O)c1[c]cc(C2CC2)[nH]1 + [H],502
C-H,O=C(O)c1c[c]c(C2CC2)[nH]1 + [H],500
C-H,O=C(O)c1ccc([C]2CC2)[nH]1 + [H],400
C-H,O=C(O)c1ccc(C2[CH]C2)[nH]1 + [H],454
N-H,O=C(O)C1=CC=C(C2CC2)[N]1 + [H],392

**O=C(O)c1ccc(CCl)[nH]1**

bond,radicals formed,bond dissociation enthalpy (kJ/mol)
C-O,O=[C]c1ccc(CCl)[nH]1 + [OH],460
C-C,O=[C]O + ClCc1cc[c][nH]1,490
C-C,O=C(O)c1cc[c][nH]1 + [CH2]Cl,453
C-Cl,[CH2]c1ccc(C(=O)O)[nH]1 + [Cl],286
O-H,[O]C(=O)c1ccc(CCl)[nH]1 + [H],466
C-H,O=C(O)c1[c]cc(CCl)[nH]1 + [H],504
C-H,O=C(O)c1c[c]c(CCl)[nH]1 + [H],501
C-H,O=C(O)c1ccc([CH]Cl)[nH]1 + [H],351
N-H,O=C(O)C1=CC=C(CCl)[N]1 + [H],406

**O=C(O)c1ccc(F)[nH]1**

bond,radicals formed,bond dissociation enthalpy (kJ/mol)
C-O,O=[C]c1ccc(F)[nH]1 + [OH],459
C-C,O=[C]O + Fc1cc[c][nH]1,496
C-F,O=C(O)c1cc[c][nH]1 + [F],541
O-H,[O]C(=O)c1ccc(F)[nH]1 + [H],467
C-H,O=C(O)c1[c]cc(F)[nH]1 + [H],504
C-H,O=C(O)c1c[c]c(F)[nH]1 + [H],508
N-H,O=C(O)C1=CC=C(F)[N]1 + [H],385

**O=Cc1ccc(Br)[nH]1**

bond,radicals formed,bond dissociation enthalpy (kJ/mol)
C-C,[CH]=O + Brc1cc[c][nH]1,463
C-Br,O=Cc1cc[c][nH]1 + [Br],361
C-H,O=[C]c1ccc(Br)[nH]1 + [H],386
C-H,O=Cc1[c]cc(Br)[nH]1 + [H],501
C-H,O=Cc1c[c]c(Br)[nH]1 + [H],505
N-H,O=CC1=CC=C(Br)[N]1 + [H],394